**Calculated conformers (gas phase, atoms numbered as in the SMILES, hydrogens last, machine-learned potential, ±0.4 kJ/mol)**

CCOC[Si@@](C)(c1nnn[nH]1)[C@H](Cl)C(=O)Nc1ccnnc1

conformer: shape, energy above the lowest (kJ/mol)
1: C1-C2-O3-C4 -179°; C2-O3-C4-Si5 169°; O3-C4-Si5-C6 176°; C4-Si5-C7-N8 -87°; C4-Si5-C12-Cl13 70°; hydrogen bond N11-H···O15 1.94 Å, 0.0
2: C1-C2-O3-C4 176°; C2-O3-C4-Si5 175°; O3-C4-Si5-C6 -75°; C4-Si5-C7-N8 145°; C4-Si5-C12-Cl13 69°; hydrogen bond N11-H···O3 2.23 Å; hydrogen bond N16-H···N8 2.11 Å, 0.4
3: C1-C2-O3-C4 72°; C2-O3-C4-Si5 171°; O3-C4-Si5-C6 -72°; C4-Si5-C7-N8 151°; C4-Si5-C12-Cl13 -66°; hydrogen bond N11-H···O3 2.16 Å; hydrogen bond N16-H···N8 2.01 Å, 1.8
4: C1-C2-O3-C4 70°; C2-O3-C4-Si5 171°; O3-C4-Si5-C6 -72°; C4-Si5-C7-N8 144°; C4-Si5-C12-Cl13 70°; hydrogen bond N11-H···O3 2.24 Å; hydrogen bond N16-H···N8 2.11 Å, 4.4
5: C1-C2-O3-C4 -76°; C2-O3-C4-Si5 175°; O3-C4-Si5-C6 -72°; C4-Si5-C7-N8 146°; C4-Si5-C12-Cl13 68°; hydrogen bond N11-H···O3 2.22 Å; hydrogen bond N16-H···N8 2.13 Å, 7.0

Cc1c(Cl)cc(/N=C/[C@@H]2C[C@@H](NN)CS2)cc1CC[Si](C)(C)C

1: C5-C6-N7-C8 135°; N7-C8-C9-C10 -4°; C10-C11-N12-N13 -65°; C11-N12-N13-H34 87°; C16-C17-C18-C19 108°, 0.0
2: C5-C6-N7-C8 49°; N7-C8-C9-C10 -126°; C10-C11-N12-N13 -64°; C11-N12-N13-H34 89°; C16-C17-C18-C19 109°, 0.5
3: C5-C6-N7-C8 45°; N7-C8-C9-C10 -131°; C10-C11-N12-N13 66°; C11-N12-N13-H34 95°; C16-C17-C18-C19 100°, 2.5
4: C5-C6-N7-C8 -135°; N7-C8-C9-C10 -4°; C10-C11-N12-N13 -170°; C11-N12-N13-H34 -86°; C16-C17-C18-C19 59°, 3.2
5: C5-C6-N7-C8 -48°; N7-C8-C9-C10 -133°; C10-C11-N12-N13 66°; C11-N12-N13-H34 -148°; C16-C17-C18-C19 100°, 3.6

Cc1c(Cl)cc(/N=C/[C@@H]2C[C@H](NN)CS2)cc1CC[Si](C)(C)C

1: C5-C6-N7-C8 46°; N7-C8-C9-C10 -125°; C10-C11-N12-N13 64°; C11-N12-N13-H34 -90°; C16-C17-C18-C19 -109°, 0.0
2: C5-C6-N7-C8 -47°; N7-C8-C9-C10 -5°; C10-C11-N12-N13 169°; C11-N12-N13-H34 87°; C16-C17-C18-C19 108°, 1.7
3: C5-C6-N7-C8 44°; N7-C8-C9-C10 -127°; C10-C11-N12-N13 -64°; C11-N12-N13-H34 86°; C16-C17-C18-C19 99°, 4.6
4: C5-C6-N7-C8 -43°; N7-C8-C9-C10 -122°; C10-C11-N12-N13 175°; C11-N12-N13-H34 154°; C16-C17-C18-C19 -3°, 4.7
5: C5-C6-N7-C8 -137°; N7-C8-C9-C10 -5°; C10-C11-N12-N13 72°; C11-N12-N13-H34 -86°; C16-C17-C18-C19 -100°, 6.7

Cc1c(Cl)cc(/N=C\[C@@H]2C[C@@H](NN)CS2)cc1CC[Si](C)(C)C

1: C5-C6-N7-C8 127°; N7-C8-C9-C10 -137°; C10-C11-N12-N13 -71°; C11-N12-N13-H34 154°; C16-C17-C18-C19 -108°, 0.0
2: C5-C6-N7-C8 76°; N7-C8-C9-C10 -124°; C10-C11-N12-N13 177°; C11-N12-N13-H34 148°; C16-C17-C18-C19 -99°, 2.9
3: C5-C6-N7-C8 121°; N7-C8-C9-C10 -141°; C10-C11-N12-N13 -65°; C11-N12-N13-H34 -86°; C16-C17-C18-C19 -110°, 8.2
4: C5-C6-N7-C8 80°; N7-C8-C9-C10 -122°; C10-C11-N12-N13 -174°; C11-N12-N13-H34 -155°; C16-C17-C18-C19 -99°, 10.4
5: C5-C6-N7-C8 79°; N7-C8-C9-C10 -118°; C10-C11-N12-N13 -70°; C11-N12-N13-H34 153°; C16-C17-C18-C19 101°, 11.2